# Bond dissociation enthalpies (computed, isolated molecules, 298.15 K, some bonds left out, ±2 kJ/mol)

## CCC1CN(SC)CCO1

bond: radicals formed | bond dissociation enthalpy (kJ/mol)
- C-C: methyl radical, [CH3] + [CH2]C1CN(SC)CCO1 | 380
- C-C: ethyl radical, [CH2]C + CSN1C[CH]OCC1 | 373
- N-S: CCC1C[N]CCO1 + C[S] | 258
- C-S: CCC1CN([S])CCO1 + methyl radical, [CH3] | 244
- C-H: [CH2]CC1CN(SC)CCO1 + hydrogen atom, [H] | 425
- C-H: C[CH]C1CN(SC)CCO1 + hydrogen atom, [H] | 418
- C-H: CC[C]1CN(SC)CCO1 + hydrogen atom, [H] | 404
- C-H: CCC1[CH]N(SC)CCO1 + hydrogen atom, [H] | 395
- C-H: [CH2]SN1CCOC(CC)C1 + hydrogen atom, [H] | 394
- C-H: CCC1CN(SC)[CH]CO1 + hydrogen atom, [H] | 395
- C-H: CCC1CN(SC)C[CH]O1 + hydrogen atom, [H] | 410

## CCC1CN(c2ccccc2)CCO1

- C-C: methyl radical, [CH3] + [CH2]C1CN(c2ccccc2)CCO1 | 380
- C-C: ethyl radical, [CH2]C + [CH]1CN(c2ccccc2)CCO1 | 372
- C-N: CCC1C[N]CCO1 + phenyl radical, [c]1ccccc1 | 398
- C-H: [CH2]CC1CN(c2ccccc2)CCO1 + hydrogen atom, [H] | 425
- C-H: C[CH]C1CN(c2ccccc2)CCO1 + hydrogen atom, [H] | 418
- C-H: CC[C]1CN(c2ccccc2)CCO1 + hydrogen atom, [H] | 403
- C-H: CCC1[CH]N(c2ccccc2)CCO1 + hydrogen atom, [H] | 384
- C-H: CCC1CN(c2[c]cccc2)CCO1 + hydrogen atom, [H] | 465
- C-H: CCC1CN(c2c[c]ccc2)CCO1 + hydrogen atom, [H] | 469
- C-H: CCC1CN(c2cc[c]cc2)CCO1 + hydrogen atom, [H] | 475
- C-H: CCC1CN(c2ccccc2)[CH]CO1 + hydrogen atom, [H] | 382
- C-H: CCC1CN(c2ccccc2)C[CH]O1 + hydrogen atom, [H] | 407

## CCC1CNCCO1

- C-C: methyl radical, [CH3] + [CH2]C1CNCCO1 | 379
- C-C: ethyl radical, [CH2]C + [CH]1CNCCO1 | 372
- C-H: [CH2]CC1CNCCO1 + hydrogen atom, [H] | 426
- C-H: C[CH]C1CNCCO1 + hydrogen atom, [H] | 419
- C-H: CC[C]1CNCCO1 + hydrogen atom, [H] | 402
- C-H: CCC1[CH]NCCO1 + hydrogen atom, [H] | 391
- N-H: CCC1C[N]CCO1 + hydrogen atom, [H] | 395
- C-H: CCC1CN[CH]CO1 + hydrogen atom, [H] | 389
- C-H: CCC1CNC[CH]O1 + hydrogen atom, [H] | 405

## CCN1CCOC(Br)C1

- C-C: methyl radical, [CH3] + [CH2]N1CCOC(Br)C1 | 344
- C-N: ethyl radical, [CH2]C + BrC1C[N]CCO1 | 340
- C-Br: CCN1C[CH]OCC1 + bromine atom, [Br] | 294
- C-H: [CH2]CN1CCOC(Br)C1 + hydrogen atom, [H] | 423
- C-H: C[CH]N1CCOC(Br)C1 + hydrogen atom, [H] | 387
- C-H: CCN1[CH]COC(Br)C1 + hydrogen atom, [H] | 388
- C-H: CCN1C[CH]OC(Br)C1 + hydrogen atom, [H] | 414
- C-H: CCN1CCO[C](Br)C1 + hydrogen atom, [H] | 413